# Computed tautomeric equilibria (isolated molecules, 298.15 K, machine-learned potential, ±1.5 kJ/mol)

| tautomer A | tautomer B | ΔH (A to B) (kJ/mol) | ΔG (A to B) (kJ/mol) |
| --- | --- | --- | --- |
| C=CCC(=O)OCS | C=CC=C(O)OCS | 93 | 93 |
| CC(O)C(=O)OCBr | C=C(O)C(O)OCBr | 94 | 95 |
| CC(O)C(=O)OCBr | CC(O)=C(O)OCBr | 100 | 100 |
| CC(O)C(=O)OCBr | CC(=O)C(O)OCBr | 38 | 37 |
| O=NCCC(F)F | ON=CCC(F)F | -62 | -63 |
| CC(=CC(N)=O)C(=O)O | CC(=CC(=N)O)C(=O)O | 52 | 49 |
| Nc1cccnc1O | Nc1ccc[nH]c1=O | -11 | -11 |
| CC#CCC(=O)OOC | CC#CC=C(O)OOC | 66 | 67 |
| CN(C)C(O)CC=O | CN(C)C(O)C=CO | 27 | 29 |
| COCOC(=O)C(N)O | COCOC(O)C(=N)O | 39 | 40 |
| COCOC(=O)C(N)O | COCOC(O)=C(N)O | 104 | 104 |
| COCOC(=O)C(N)O | COCOC(O)C(N)=O | -12 | -11 |
| CCC(Br)C=O | CCC(Br)=CO | 21 | 23 |
| CC(=O)OC(=O)CO | CC(=O)OC(O)C=O | 30 | 33 |
| CC(=O)OC(=O)CO | CC(=O)OC(O)=CO | 63 | 66 |
| CC(=O)OC(=O)CO | C=C(O)OC(=O)CO | 76 | 80 |
| CC(=O)OC(=O)CO | C=C(O)OC(O)C=O | 138 | 143 |
| NC(=O)Oc1cnsc1 | N=C(O)Oc1cnsc1 | 78 | 80 |
| O=C(C=CCS)CBr | OC(C=CCS)=CBr | 26 | 27 |